Computed positions (pm) and forces (nN, ±0.014), a distorted molecule. Atoms in the order of the SMILES, hydrogens last

## C#CC[SiH2]COC

Energy above the relaxed shape: 387 zJ

17
positions, forces
C -283.1 -23.5 -114.9 6.035 -4.450 9.142
C -220.0 -72.8 -15.7 -4.874 2.978 -9.014
C -132.2 -130.3 82.5 -1.473 2.153 -0.546
Si -37.7 16.3 135.2 -3.864 1.366 12.690
C 74.3 85.4 28.0 4.997 1.995 -4.292
O 150.1 -32.0 -22.4 -1.250 3.926 1.716
C 228.3 24.4 -120.2 2.020 -5.256 -7.718
H -346.8 17.0 -183.3 -1.935 1.314 -2.232
H -199.6 -155.7 164.8 1.435 -1.548 0.177
H -55.6 -191.5 36.7 -0.547 -1.620 0.567
H 40.7 -30.3 266.9 -0.924 0.499 -2.278
H -131.4 140.4 215.4 1.804 -2.995 -2.607
H 25.7 130.1 -56.2 -0.952 0.234 -1.396
H 140.3 171.5 59.5 -0.633 -1.989 0.504
H 299.5 100.4 -92.7 -0.388 0.928 0.673
H 169.2 47.2 -220.9 1.308 0.482 3.607
H 291.1 -63.8 -159.8 -0.760 1.980 1.007